# Torsional energies (calculated, isolated molecules, the rest relaxed at each angle, atoms numbered as in the SMILES, hydrogens last, ±0.4 kJ/mol)

## C=C(C)[C@@H]1O[C@@H]1P(C)C

C1-C2-C4-O5 angle (degrees),energy (kJ/mol)
-165,2
-150,3
-135,5
-120,8
-105,13
-90,18
-75,18
-60,12
-45,6
-30,2
-15,0
0,0
15,3
30,8
45,14
60,19
75,19
90,16
105,11
120,8
135,7
150,5
165,3
180,1

## C1=CN(Oc2ccccc2)CC1

C2-N3-O4-C5 angle (degrees),energy (kJ/mol)
-165,3
-150,0
-135,0
-120,0
-105,1
-90,3
-75,7
-60,15
-45,25
-30,32
-15,35
0,39
15,35
30,32
45,25
60,15
75,7
90,3
105,1
120,0
135,0
150,0
165,3
180,9

## CN(C)/C=C/c1ccco1

C4-C5-C6-C7 angle (degrees),energy (kJ/mol)
-165,1
-150,5
-135,10
-120,16
-105,19
-90,19
-75,16
-60,11
-45,7
-30,5
-15,5
0,6
15,5
30,5
45,7
60,11
75,16
90,19
105,19
120,16
135,10
150,5
165,1
180,0

## CC(=C=O)[Si](C)(C)C

C1-C2-Si5-C6 angle (degrees),energy (kJ/mol)
-165,1
-150,3
-135,5
-120,7
-105,6
-90,3
-75,1
-60,0
-45,1
-30,3
-15,5
0,7
15,5
30,3
45,1
60,0
75,1
90,3
105,6
120,7
135,5
150,3
165,1
180,0

## [O-][N+]#CCc1ccccc1

C3-C4-C5-C6 angle (degrees),energy (kJ/mol)
-165,0
-150,0
-135,1
-120,1
-105,1
-90,1
-75,1
-60,1
-45,1
-30,0
-15,0
0,0
15,0
30,0
45,1
60,1
75,1
90,1
105,1
120,1
135,1
150,0
165,0
180,0

## C#CC(=N)CC#CC

C2-C3-C5-C6 angle (degrees),energy (kJ/mol)
-165,2
-150,6
-135,12
-120,15
-105,16
-90,14
-75,13
-60,12
-45,13
-30,15
-15,18
0,19
15,18
30,15
45,13
60,12
75,13
90,14
105,16
120,15
135,12
150,6
165,2
180,0